## Conformers, calculated (gas phase, atoms numbered as in the SMILES, hydrogens last, from a machine-learned potential, ±0.1 kcal/mol)

### CO[C@@H]1CC[C@H]2CCCC[C@@H]2N1

conformer	shape	ΔE (kcal/mol)
1	C1-O2-C3-C4 57°; O2 on C3 equatorial; C7 on C6 equatorial; C10 on C11 equatorial; C5 on C6 equatorial; N12 on C11 equatorial	0.00
2	C1-O2-C3-C4 -172°; O2 on C3 equatorial; C7 on C6 equatorial; C10 on C11 equatorial; C5 on C6 equatorial; N12 on C11 equatorial	0.35
3	C1-O2-C3-C4 -79°; O2 on C3 equatorial; C7 on C6 equatorial; C10 on C11 equatorial; C5 on C6 equatorial; N12 on C11 equatorial	0.57
4	C1-O2-C3-C4 -175°	3.07
5	C1-O2-C3-C4 -72°	3.80

### CO[C@@H]1CC[C@H]2CCCC[C@H]2N1

conformer	shape	ΔE (kcal/mol)
1	C1-O2-C3-C4 -68°	0.00
2	C1-O2-C3-C4 -172°	1.47
3	C1-O2-C3-C4 -68°	2.04
4	C1-O2-C3-C4 -162°	2.16
5	C1-O2-C3-C4 -168°	2.20

### CC(=O)/C(=N\O)c1n[nH]nc1SCc1cnsn1

conformer	shape	ΔE (kcal/mol)
1	C1-C2-C4-N5 74°; C4-N5-O6-H22 -175°; C2-C4-C7-N8 32°; N10-C11-S12-C13 89°; C11-S12-C13-C14 73°	0.00
2	C1-C2-C4-N5 80°; C4-N5-O6-H22 179°; C2-C4-C7-N8 8°; N10-C11-S12-C13 -2°; C11-S12-C13-C14 85°	0.26
3	C1-C2-C4-N5 81°; C4-N5-O6-H22 179°; C2-C4-C7-N8 6°; N10-C11-S12-C13 0°; C11-S12-C13-C14 68°	0.64
4	C1-C2-C4-N5 84°; C4-N5-O6-H22 177°; C2-C4-C7-N8 6°; N10-C11-S12-C13 115°; C11-S12-C13-C14 -48°	1.04
5	C1-C2-C4-N5 -82°; C4-N5-O6-H22 -179°; C2-C4-C7-N8 -8°; N10-C11-S12-C13 4°; C11-S12-C13-C14 173°	1.22

### CN(C)CNC(=O)CC(N)=O

conformer	shape	ΔE (kcal/mol)
1	C1-N2-C4-N5 63°; N2-C4-N5-C6 -98°; C4-N5-C6-O7 -1°; N5-C6-C8-C9 127°; C6-C8-C9-N10 43°; hydrogen bond N10-H···O7 2.01 Å	0.00
2	C1-N2-C4-N5 63°; N2-C4-N5-C6 -99°; C4-N5-C6-O7 2°; N5-C6-C8-C9 38°; C6-C8-C9-N10 125°; hydrogen bond N5-H···O11 1.99 Å	0.15
3	C1-N2-C4-N5 168°; N2-C4-N5-C6 109°; C4-N5-C6-O7 5°; N5-C6-C8-C9 125°; C6-C8-C9-N10 46°; hydrogen bond N10-H···O7 2.02 Å	0.41

### COC(=O)C[C@@H](Br)CCO

conformer	shape	ΔE (kcal/mol)
1	C1-O2-C3-O4 0°; O2-C3-C5-C6 162°; C3-C5-C6-Br7 158°; C5-C6-C8-C9 63°; C6-C8-C9-O10 62°; hydrogen bond O10-H···O4 1.98 Å	0.00
2	C1-O2-C3-O4 2°; O2-C3-C5-C6 122°; C3-C5-C6-Br7 -59°; C5-C6-C8-C9 171°; C6-C8-C9-O10 -58°	1.84
3	C1-O2-C3-O4 1°; O2-C3-C5-C6 127°; C3-C5-C6-Br7 -64°; C5-C6-C8-C9 53°; C6-C8-C9-O10 53°	2.01
4	C1-O2-C3-O4 0°; O2-C3-C5-C6 -145°; C3-C5-C6-Br7 70°; C5-C6-C8-C9 -58°; C6-C8-C9-O10 72°	2.09
5	C1-O2-C3-O4 0°; O2-C3-C5-C6 -86°; C3-C5-C6-Br7 170°; C5-C6-C8-C9 168°; C6-C8-C9-O10 -60°	2.58

### C#CC[C@@H]1C[C@@H]1C(N)=O

conformer	shape	ΔE (kcal/mol)
1	C2-C3-C4-C5 151°; C5-C6-C7-N8 164°; C6-C7-N8-H17 170°	0.00
2	C2-C3-C4-C5 -86°; C5-C6-C7-N8 21°; C6-C7-N8-H17 172°	3.55
3	C2-C3-C4-C5 158°; C5-C6-C7-N8 -1°; C6-C7-N8-H17 172°	4.66
4	C2-C3-C4-C5 28°; C5-C6-C7-N8 -148°; C6-C7-N8-H17 18°	5.46